## Computed bond dissociation enthalpies (gas phase, 298.15 K, some bonds left out, ±1.9 kJ/mol)

### CCCOC(=O)CSC

bond: radicals formed | bond dissociation enthalpy (kJ/mol)
C-C: methyl radical, [CH3] + [CH2]COC(=O)CSC | 381.2
C-C: ethyl radical, [CH2]C + [CH2]OC(=O)CSC | 375.5
C-O: [CH2]CC + CSCC([O])=O | 366.2
C-O: CCC[O] + CSC[C]=O | 418.0
C-C: CCCO[C]=O + [CH2]SC | 355.2
C-S: [CH2]C(=O)OCCC + C[S] | 288.4
C-S: CCCOC(=O)C[S] + methyl radical, [CH3] | 315.0
C-H: [CH2]CCOC(=O)CSC + hydrogen atom, [H] | 425.9
C-H: C[CH]COC(=O)CSC + hydrogen atom, [H] | 414.8
C-H: CC[CH]OC(=O)CSC + hydrogen atom, [H] | 412.0
C-H: CCCOC(=O)[CH]SC + hydrogen atom, [H] | 362.1
C-H: [CH2]SCC(=O)OCCC + hydrogen atom, [H] | 395.4

### CCC=CC(=O)O

C-C: methyl radical, [CH3] + [CH2]C=CC(=O)O | 308.0
C-C: ethyl radical, [CH2]C + [CH]=CC(=O)O | 430.1
C-C: [CH]=CCC + O=[C]O | 444.4
C-O: CCC=C[C]=O + hydroxyl radical, [OH] | 454.3
C-H: [CH2]CC=CC(=O)O + hydrogen atom, [H] | 427.1
C-H: C[CH]C=CC(=O)O + hydrogen atom, [H] | 345.9
C-H: CC[C]=CC(=O)O + hydrogen atom, [H] | 455.8
C-H: CCC=[C]C(=O)O + hydrogen atom, [H] | 471.6
O-H: CCC=CC([O])=O + hydrogen atom, [H] | 457.5

### CC(O)(O)[SiH3]

C-C: methyl radical, [CH3] + O[C](O)[SiH3] | 343.5
C-O: C[C](O)[SiH3] + hydroxyl radical, [OH] | 381.8
C-Si: C[C](O)O + [SiH3] | 315.9
C-H: [CH2]C(O)(O)[SiH3] + hydrogen atom, [H] | 423.7
Si-H: CC(O)(O)[SiH2] + hydrogen atom, [H] | 386.2

### COc1ccnc(N)c1

C-O: methyl radical, [CH3] + Nc1cc([O])ccn1 | 301.0
C-O: methoxy radical, C[O] + Nc1c[c]ccn1 | 431.2
C-N: COc1c[c]ncc1 + amino radical, [NH2] | 438.3
C-H: [CH2]Oc1ccnc(N)c1 + hydrogen atom, [H] | 410.8
C-H: COc1[c]cnc(N)c1 + hydrogen atom, [H] | 479.4
C-H: COc1c[c]nc(N)c1 + hydrogen atom, [H] | 449.0
N-H: COc1ccnc([NH])c1 + hydrogen atom, [H] | 397.8
C-H: COc1[c]c(N)ncc1 + hydrogen atom, [H] | 473.2